Relaxed molecules: calculated positions (Å); atoms in the order of the SMILES, hydrogens last

**CC#CC[C@@](N)(O)c1ccc(N)cc1**

Triple bond: C2#C3
Aromatic bonds: C8:C9, C8:C14, C9:C10, C10:C11, C11:C13, C13:C14

Angles: C1–C2–C3 178°, C2–C3–C4 176°, C3–C4–C5 111°, C4–C5–N6 108°, C4–C5–O7 109°, C4–C5–C8 110°, N6–C5–O7 113°, N6–C5–C8 110°, O7–C5–C8 107°, C5–C8–C9 120°, C5–C8–C14 121°, C9–C8–C14 118°, C8–C9–C10 121°, C9–C10–C11 121°, C10–C11–N12 121°, C10–C11–C13 119°, N12–C11–C13 121°, C11–C13–C14 121°, C8–C14–C13 121°

28
CC#CC[C@@](N)(O)c1ccc(N)cc1
C 5.209 -1.061 -0.833
C 3.890 -0.492 -0.562
C 2.816 0.014 -0.344
C 1.475 0.536 -0.076
C 0.406 -0.566 -0.227
N 0.400 -1.001 -1.603
O 0.694 -1.614 0.695
C -0.953 -0.012 0.143
C -1.668 0.758 -0.773
C -2.889 1.321 -0.432
C -3.432 1.123 0.838
N -4.637 1.732 1.201
C -2.716 0.354 1.757
C -1.492 -0.203 1.412
H 5.748 -1.247 0.094
H 5.801 -0.380 -1.441
H 5.120 -2.003 -1.369
H 1.238 1.349 -0.761
H 1.421 0.921 0.941
H 1.327 -1.312 -1.870
H -0.236 -1.781 -1.705
H 1.626 -1.832 0.585
H -1.265 0.906 -1.765
H -3.429 1.919 -1.156
H -5.130 1.259 1.941
H -5.247 1.926 0.426
H -3.122 0.193 2.748
H -0.953 -0.802 2.131

**C[S@@](=O)COC(=O)/C=C/c1ccccc1**

Double bonds: S2=O3, C6=O7, C8=C9
Aromatic bonds: C10:C11, C10:C15, C11:C12, C12:C13, C13:C14, C14:C15

Angles: C1–S2–O3 107°, C1–S2–C4 97°, O3–S2–C4 108°, S2–C4–O5 114°, C4–O5–C6 116°, O5–C6–O7 124°, O5–C6–C8 110°, O7–C6–C8 127°, C6–C8–C9 120°, C8–C9–C10 126°, C9–C10–C11 119°, C9–C10–C15 123°, C11–C10–C15 119°, C10–C11–C12 121°, C11–C12–C13 120°, C12–C13–C14 120°, C13–C14–C15 120°, C10–C15–C14 121°

C8=C9 E: C6 and C10 on opposite sides

27
C[S@@](=O)COC(=O)/C=C/c1ccccc1
C 3.400 1.263 1.954
S 3.509 3.017 1.600
O 4.136 3.147 0.268
C 1.724 3.320 1.413
O 1.096 2.449 0.494
C 0.351 1.445 1.027
O 0.204 1.278 2.211
C -0.219 0.625 -0.051
C -0.968 -0.445 0.250
C -1.591 -1.364 -0.700
C -2.284 -2.471 -0.203
C -2.880 -3.385 -1.064
C -2.794 -3.200 -2.438
C -2.112 -2.096 -2.947
C -1.516 -1.187 -2.087
H 2.995 0.759 1.079
H 2.774 1.099 2.830
H 4.418 0.930 2.135
H 1.655 4.325 1.005
H 1.267 3.256 2.400
H 0.010 0.928 -1.063
H -1.125 -0.656 1.302
H -2.351 -2.614 0.868
H -3.410 -4.237 -0.663
H -3.255 -3.908 -3.111
H -2.046 -1.946 -4.014
H -0.992 -0.335 -2.496